**Bond strengths (calculated, isolated molecules, 298.15 K, some bonds left out, ±2 kJ/mol)**

COC(O)Cl

| bond | radicals formed | bond dissociation enthalpy (kJ/mol) |
| --- | --- | --- |
| C-O | methoxy radical (C[O]) + O[CH]Cl | 379 |
| C-O | CO[CH]Cl + hydroxyl radical ([OH]) | 417 |
| C-Cl | CO[CH]O + chlorine atom ([Cl]) | 357 |
| C-H | [CH2]OC(O)Cl + hydrogen atom ([H]) | 414 |
| C-H | CO[C](O)Cl + hydrogen atom ([H]) | 405 |

O=Cc1nnc(O)s1

| bond | radicals formed | bond dissociation enthalpy (kJ/mol) |
| --- | --- | --- |
| C-C | formyl radical ([CH]=O) + Oc1nn[c]s1 | 413 |
| C-O | O=Cc1nn[c]s1 + hydroxyl radical ([OH]) | 485 |
| C-H | O=[C]c1nnc(O)s1 + hydrogen atom ([H]) | 389 |
| O-H | [O]c1nnc(C=O)s1 + hydrogen atom ([H]) | 364 |

O=C1CCC(O)CC1S

| bond | radicals formed | bond dissociation enthalpy (kJ/mol) |
| --- | --- | --- |
| C-O | O=C1CC[CH]CC1S + hydroxyl radical ([OH]) | 401 |
| C-S | O=C1[CH]CC(O)CC1 + sulfanyl radical ([SH]) | 278 |
| C-H | O=C1[CH]CC(O)CC1S + hydrogen atom ([H]) | 385 |
| C-H | O=C1C[CH]C(O)CC1S + hydrogen atom ([H]) | 416 |
| C-H | O=C1CC[C](O)CC1S + hydrogen atom ([H]) | 397 |
| O-H | [O]C1CCC(=O)C(S)C1 + hydrogen atom ([H]) | 445 |
| C-H | O=C1CCC(O)[CH]C1S + hydrogen atom ([H]) | 412 |
| C-H | O=C1CCC(O)C[C]1S + hydrogen atom ([H]) | 335 |
| S-H | O=C1CCC(O)CC1[S] + hydrogen atom ([H]) | 366 |

CCC1CCCC(S)O1

| bond | radicals formed | bond dissociation enthalpy (kJ/mol) |
| --- | --- | --- |
| C-C | methyl radical ([CH3]) + [CH2]C1CCCC(S)O1 | 380 |
| C-C | ethyl radical ([CH2]C) + SC1CCC[CH]O1 | 371 |
| C-S | CCC1CCC[CH]O1 + sulfanyl radical ([SH]) | 305 |
| C-H | [CH2]CC1CCCC(S)O1 + hydrogen atom ([H]) | 425 |
| C-H | C[CH]C1CCCC(S)O1 + hydrogen atom ([H]) | 420 |
| C-H | CC[C]1CCCC(S)O1 + hydrogen atom ([H]) | 401 |
| C-H | CCC1[CH]CCC(S)O1 + hydrogen atom ([H]) | 420 |
| C-H | CCC1C[CH]CC(S)O1 + hydrogen atom ([H]) | 415 |
| C-H | CCC1CC[CH]C(S)O1 + hydrogen atom ([H]) | 413 |
| C-H | CCC1CCC[C](S)O1 + hydrogen atom ([H]) | 388 |
| S-H | CCC1CCCC([S])O1 + hydrogen atom ([H]) | 366 |